# Computed heats of reaction (gas phase, 298.15 K, ±0.4 to 1 kcal/mol)

| reaction | ΔH (kcal/mol) |
| --- | --- |
| CC#CCC(O)NC(C)=O ⇌ CC#CCC(=O)NC(C)=O + hydrogen ([H][H]) | 9.6 |
| COCC1C=CC=CC=C1 + hydrogen bromide (Br) ⇌ COCC1C=CC=CCC1Br | -10.1 |
| CC(=O)OCC(=O)c1cccc(OC(C)=O)c1 + hydrogen cyanide (C#N) ⇌ CC(=O)OCC(O)(C#N)c1cccc(OC(C)=O)c1 | -9.4 |
| CC(C)C1CC(O)OC1=O ⇌ CC(C)C1C=COC1=O + water (O) | 17.1 |
| O=C(O)C(O)S ⇌ OCS + carbon dioxide (O=C=O) | -7.2 |
| CC(C)CC(C)CO + chlorine (ClCl) ⇌ CC(CO)CC(C)CCl + hydrogen chloride (Cl) | -29.2 |
| NCCC(CC=O)c1ccc(F)cc1 + hydroxylamine (NO) ⇌ NCCC(CC=NO)c1ccc(F)cc1 + water (O) | -13.5 |